Calculated tautomers (gas phase, 298.15 K, from a machine-learned potential, ±3 kJ/mol)

tautomer A: tautomer B; ΔH (A to B) (kJ/mol); ΔG (A to B) (kJ/mol)
- CC(=O)CN1CC1c1ccc(Cl)cc1: C=C(O)CN1CC1c1ccc(Cl)cc1; 42.3; 44.4
- CC(=O)CN1CC1c1ccc(Cl)cc1: CC(O)=CN1CC1c1ccc(Cl)cc1; 25.9; 26.9
- C=Cc1cnc(Cc2ccccc2)nc1: C=CC1=CNC(=Cc2ccccc2)N=C1; 74.7; 75.9
- O=C1OCC(Oc2ccccc2)C1F: OC1=C(F)C(Oc2ccccc2)CO1; 103.5; 101.6